## Computed acidities of CC(C)n1nnnc1OB(O)O (gas phase, 298.15 K, machine-learned potential, ±2 kJ/mol)

ion formed: atom | deprotonation enthalpy (kJ/mol)
- CC(C)n1nnnc1OB([O-])O: O | 1424.4